## Tautomeric equilibria (calculated, gas phase, 298.15 K, ±2 kJ/mol)

| tautomer A | tautomer B | ΔH (A to B) (kJ/mol) | ΔG (A to B) (kJ/mol) | B at equilibrium (%) |
| --- | --- | --- | --- | --- |
| OC=c1ccc2c(c1)N=CC=2Cl | O=Cc1ccc2c(Cl)c[nH]c2c1 | -118 | -118 | >99 |
| O=CC1C=CC2=C(Cl)C=NC2=C1 | O=Cc1ccc2c(Cl)c[nH]c2c1 | -148 | -146 | >99 |